Proton affinities, calculated (isolated molecules, 298.15 K, ±0.02 eV)

C1CC2NNCC2N1

ion formed,atom,proton affinity (eV)
C1CC2N[NH2+]CC2N1,N,9.729
C1CC2[NH2+]NCC2N1,N,9.687

N#CCOCCN

ion formed,atom,proton affinity (eV)
N#CCOCC[NH3+],N,9.507
[NH+]#CCOCCN,N,8.214